Computed bond dissociation enthalpy by substituent (isolated molecules, 298.15 K, from a machine-learned potential, ±2 kJ/mol)

| substituent | molecule | product | bond dissociation enthalpy (kJ/mol) |
| --- | --- | --- | --- |
| vinyl | C=CCC(=O)N(C)COC | C=CC[C]=O + C[N]COC | 383 |
| mercapto | COCN(C)C(=O)CS | C[N]COC + O=[C]CS | 385 |
| acetoxy | COCN(C)C(=O)COC(C)=O | C[N]COC + CC(=O)OC[C]=O | 387 |
| 4-pyridyl | COCN(C)C(=O)Cc1ccncc1 | C[N]COC + O=[C]Cc1ccncc1 | 389 |
| formyl | COCN(C)C(=O)CC=O | C[N]COC + O=[C]CC=O | 391 |
| cyano | COCN(C)C(=O)CC#N | C[N]COC + N#CC[C]=O | 395 |
| methylsulfinyl | COCN(C)C(=O)CS(C)=O | C[N]COC + CS(=O)C[C]=O | 397 |
| carboxy | COCN(C)C(=O)CC(=O)O | C[N]COC + O=[C]CC(=O)O | 398 |